Heats of reaction, calculated (gas phase, 298.15 K, ±0.7 kcal/mol):

reaction	type	ΔH (kcal/mol)	ΔG (kcal/mol)
CC(=O)NC(C)CC(=O)O + ClCl → CC(=O)NC(C)C(Cl)C(=O)O + Cl	chlorination of a saturated carbon	-25.5	-24.5
CC(=O)NC(C)CC(=O)O + C → CCC(C)NC(C)=O + O=CO	exchange of groups with methane	11.0	8.6
CC(=O)NC(C)CC(=O)O + ClCl → CC(CC(=O)O)NC(=O)CCl + Cl	chlorination of a saturated carbon	-26.7	-25.5
CC(=O)NC(C)CC(=O)O + O → CC(=O)O + CC(N)CC(=O)O	hydrolysis of the C(=O)-N bond	5.2	3.9
CC(=O)NC(C)CC(=O)O → CC(=O)NC(C)C + O=C=O	loss of carbon dioxide	-5.6	-16.7
CC(=O)NC(C)CC(=O)O + CN → CNC(=O)CC(C)NC(C)=O + O	condensation of the acid with methylamine	-7.7	-6.9
CC(=O)NC(C)CC(=O)O + CO → COC(=O)CC(C)NC(C)=O + O	esterification with methanol	-5.1	-3.8
CC(=O)NC(C)CC(=O)O + C → CC + CC(CC(=O)O)NC=O	exchange of groups with methane	8.9	8.7